## Reaction enthalpies from bond strengths, computed (gas phase, 298.15 K, bond dissociation enthalpies in kJ/mol, ±2 kJ/mol)

CN=CCC(C)C + hydrogen peroxide, OO → water, O + CN=CCC(C)(C)O: ΔH -293.8 kJ/mol
  broken: H-C in CN=CCC(C)C 406.8, O-O in hydrogen peroxide, OO 209.5
  formed: H-O in water, O 496.4, C-O in CN=CCC(C)(C)O 413.7